# Bonds broken and formed (calculated, gas phase, 298.15 K, bond dissociation enthalpies in kJ/mol, ±3 kJ/mol)

COCc1nccc(C(=O)OC)n1 + ClCl → COC(=O)c1ccnc(C(Cl)OC)n1 + Cl: ΔH -134.5 kJ/mol
  broken: C-H in COCc1nccc(C(=O)OC)n1 349.2, Cl-Cl in ClCl 242.0
  formed: C-Cl in COC(=O)c1ccnc(C(Cl)OC)n1 294.6, H-Cl in Cl 431.1